Conformers (computed, gas phase, atoms numbered as in the SMILES, hydrogens last, machine-learned potential, ±0.1 kcal/mol)

CCOCC[C@@H]1[C@H](F)OC[C@@H]2CCC[C@@H](OCC)[C@@]21OC:

conformer  shape                                                                                                                                                                                                                                                                              energy above the lowest (kcal/mol)
1          C1-C2-O3-C4 77°; C2-O3-C4-C5 80°; O3-C4-C5-C6 161°; C4-C5-C6-C7 -170°; C14-C15-O16-C17 -90°; C5 on C6 equatorial; F8 on C7 axial; C12 on C11 equatorial; C15 on C19 axial; O20 on C19 equatorial; C10 on C11 axial; O16 on C15 equatorial; O20 on C19 axial; C6 on C19 equatorial  0.00
2          C1-C2-O3-C4 -77°; C2-O3-C4-C5 179°; O3-C4-C5-C6 -58°; C4-C5-C6-C7 -63°; C14-C15-O16-C17 39°                                                                                                                                                                                        6.99
3          C1-C2-O3-C4 73°; C2-O3-C4-C5 173°; O3-C4-C5-C6 60°; C4-C5-C6-C7 -89°; C14-C15-O16-C17 -82°                                                                                                                                                                                         7.31
4          C1-C2-O3-C4 77°; C2-O3-C4-C5 -178°; O3-C4-C5-C6 -175°; C4-C5-C6-C7 -65°; C14-C15-O16-C17 -90°                                                                                                                                                                                      7.69
5          C1-C2-O3-C4 -74°; C2-O3-C4-C5 -177°; O3-C4-C5-C6 60°; C4-C5-C6-C7 -87°; C14-C15-O16-C17 -80°                                                                                                                                                                                       7.88

C=C[C@@H]1NCN(C#N)C[C@@H]1C(C)(C)CN:

conformer  shape                                                                                energy above the lowest (kcal/mol)
1          C1-C2-C3-N4 -131°; C9-C10-C11-C12 154°; C10-C11-C14-N15 54°; C11-C14-N15-H34 -172°   0.00
2          C1-C2-C3-N4 -138°; C9-C10-C11-C12 -79°; C10-C11-C14-N15 -50°; C11-C14-N15-H34 -148°  0.32
3          C1-C2-C3-N4 -104°; C9-C10-C11-C12 174°; C10-C11-C14-N15 53°; C11-C14-N15-H34 72°     1.50
4          C1-C2-C3-N4 -179°; C9-C10-C11-C12 83°; C10-C11-C14-N15 74°; C11-C14-N15-H34 -159°    1.73

C=C[C@@H]1NCN(C#N)C[C@H]1C(C)(C)CN:

conformer  shape                                                                              energy above the lowest (kcal/mol)
1          C1-C2-C3-N4 -104°; C9-C10-C11-C12 -41°; C10-C11-C14-N15 56°; C11-C14-N15-H34 155°  0.00
2          C1-C2-C3-N4 -101°; C9-C10-C11-C12 179°; C10-C11-C14-N15 59°; C11-C14-N15-H34 65°   1.00
3          C1-C2-C3-N4 27°; C9-C10-C11-C12 -39°; C10-C11-C14-N15 60°; C11-C14-N15-H34 -160°   2.05
4          C1-C2-C3-N4 23°; C9-C10-C11-C12 83°; C10-C11-C14-N15 179°; C11-C14-N15-H34 158°    2.69
5          C1-C2-C3-N4 21°; C9-C10-C11-C12 83°; C10-C11-C14-N15 -174°; C11-C14-N15-H34 81°    2.77